## Enthalpies of homolysis (calculated, isolated molecules, 298.15 K, ±2 kJ/mol)

### NCC1CCC(=O)N1

bond: radicals formed, enthalpy of homolysis (kJ/mol)
C-C: [CH2]N + O=C1CC[CH]N1, 327
C-N: [NH2] + [CH2]C1CCC(=O)N1, 365
C-H: NC[C]1CCC(=O)N1 + [H], 384
C-H: N[CH]C1CCC(=O)N1 + [H], 384
C-H: NCC1C[CH]C(=O)N1 + [H], 400
C-H: NCC1[CH]CC(=O)N1 + [H], 412
N-H: [NH]CC1CCC(=O)N1 + [H], 419
N-H: NCC1CCC(=O)[N]1 + [H], 454

### Nc1ccc(C2CCC(=O)N2)cc1

C-H: Nc1ccc([C]2CCC(=O)N2)cc1 + [H], 342
N-H: [NH]c1ccc(C2CCC(=O)N2)cc1 + [H], 381
C-H: Nc1ccc(C2C[CH]C(=O)N2)cc1 + [H], 400
C-C: Nc1cc[c]cc1 + O=C1CC[CH]N1, 412
C-H: Nc1ccc(C2[CH]CC(=O)N2)cc1 + [H], 412
C-N: [NH2] + O=C1CCC(c2cc[c]cc2)N1, 437
N-H: Nc1ccc(C2CCC(=O)[N]2)cc1 + [H], 457
C-H: Nc1c[c]c(C2CCC(=O)N2)cc1 + [H], 471
C-H: Nc1[c]cc(C2CCC(=O)N2)cc1 + [H], 473

### O=C1CCC(C(=O)O)N1

C-H: O=C1CC[C](C(=O)O)N1 + [H], 337
C-C: O=C1CC[CH]N1 + O=[C]O, 354
C-H: O=C1[CH]CC(C(=O)O)N1 + [H], 400
C-H: O=C1C[CH]C(C(=O)O)N1 + [H], 412
C-O: O=[C]C1CCC(=O)N1 + [OH], 457
N-H: O=C1CCC(C(=O)O)[N]1 + [H], 457
O-H: [O]C(=O)C1CCC(=O)N1 + [H], 461